# Geometry of C=CNN[C@@H]1CC[C@@H]1N[C@]1(S)CCC[C@H]1O, C11H21N3OS (calculated, gas phase, Å, at the energy minimum)

37
C=CNN[C@@H]1CC[C@@H]1N[C@]1(S)CCC[C@H]1O C11H21N3OS
C -0.939 -1.198 -4.092
C -0.972 -1.799 -2.897
N -0.198 -1.480 -1.792
N 0.941 -0.674 -1.979
C 0.634 0.750 -1.846
C 1.831 1.580 -2.348
C 2.383 1.611 -0.906
C 0.973 1.247 -0.402
N 0.904 0.323 0.699
C -0.299 0.275 1.489
S -1.890 0.461 0.555
C -0.370 1.326 2.599
C -1.345 0.735 3.639
C -1.355 -0.793 3.389
C -0.298 -1.010 2.313
O -0.486 -2.141 1.474
H -0.268 -0.382 -4.317
H -1.627 -1.512 -4.859
H -1.678 -2.596 -2.699
H -0.027 -2.237 -1.150
H 1.314 -0.856 -2.907
H -0.357 0.990 -2.233
H 2.454 1.119 -3.114
H 1.513 2.562 -2.692
H 3.070 0.786 -0.728
H 2.823 2.535 -0.540
H 0.392 2.139 -0.174
H 1.123 -0.603 0.348
H -1.655 -0.534 -0.309
H 0.635 1.423 3.012
H -0.680 2.303 2.232
H -1.027 0.981 4.651
H -2.345 1.141 3.505
H -2.318 -1.118 3.001
H -1.136 -1.366 4.290
H 0.698 -1.061 2.769
H -0.421 -2.927 2.020

Rotational constants (GHz): 0.739, 0.346, 0.284